**Geometry, computed (isolated molecules, Å, at the energy minimum)**

19
C7H8F2O2
H -0.7948 0.5914 1.9169
H 2.4224 1.4919 -0.7728
H -3.1108 -0.9248 -0.5260
H 2.5272 -1.3725 0.4089
C -0.2521 0.1682 1.0819
C 2.6613 0.4362 -0.8043
C 1.0746 0.0642 1.1785
F -2.3147 -1.8803 1.0332
C -1.0876 -0.2310 -0.1019
C 1.9999 -0.4601 0.1490
C -1.2293 0.9154 -1.0947
O -2.2661 1.2122 -1.6308
H -0.5941 -1.0341 -0.6520
H 3.6293 0.1700 -1.2063
C -2.4512 -0.7329 0.3156
H -0.2912 1.4513 -1.3065
F -3.0586 0.1703 1.1287
H 1.5508 0.3730 2.1019
O 1.5850 -0.4083 -1.2191
SMILES: O=C[C@@H](/C=C\[C@@H]1CO1)C(F)F

20
C7H7F3O3
C 2.3974 -0.1363 -1.7336
H -1.5707 -2.9548 1.5512
C -1.9668 -0.7891 1.4617
C -2.2176 -2.1625 1.9066
C 0.8992 1.0404 -0.3781
H -0.5750 -1.2754 -0.1493
H -2.2908 0.0221 2.1036
H -0.5246 1.4782 1.2100
C -0.2292 0.6822 0.5373
C -0.8610 -0.4901 0.5383
F 3.2715 -0.4252 -0.7670
O 1.1395 -0.0481 -1.2745
O 0.4955 3.3766 -0.6619
H 1.7982 1.2668 0.1986
H 0.2099 2.1052 -2.2127
C 0.5092 2.2863 -1.1670
F 2.8116 1.0068 -2.2955
O -3.0400 -1.5632 0.9093
F 2.4421 -1.0919 -2.6387
H -2.6985 -2.3283 2.8616
SMILES: O=C[C@@H](/C=C/[C@@H]1CO1)OC(F)(F)F